Distorted molecules: calculated positions (Å) and forces (eV/Å, ±0.009); atoms in the order of the SMILES, hydrogens last

## C=C[C@H](C[C@@H](C=C)C(F)(F)F)NC(C)=O

Energy above the relaxed shape: 0.385 eV

29
positions, forces
C -1.702 -1.655 -1.909 -0.796 -0.628 -0.801
C -0.620 -0.908 -1.788 0.612 0.143 -0.396
C 0.086 -0.621 -0.510 0.222 0.689 0.337
C 0.085 0.921 -0.184 0.473 -1.752 -1.408
C -1.297 1.420 0.044 -0.893 0.464 1.652
C -1.893 1.035 1.440 -1.269 1.298 -2.140
C -1.241 0.389 2.368 -0.308 -0.245 0.607
C -1.291 2.915 -0.090 -0.976 1.149 0.200
F -0.968 3.303 -1.340 -0.019 -0.114 0.327
F -2.527 3.441 0.167 0.576 -0.362 -0.304
F -0.462 3.545 0.752 0.105 -0.316 -0.218
N 1.451 -1.105 -0.584 1.176 -0.374 0.658
C 2.203 -1.358 0.570 -1.825 0.587 -2.009
C 3.550 -1.912 0.369 1.119 0.172 -1.875
O 1.725 -1.114 1.645 -0.133 0.191 1.361
H -2.115 -2.152 -1.059 -0.301 -0.090 0.556
H -2.219 -1.876 -2.862 0.615 0.362 0.567
H -0.153 -0.506 -2.675 -0.014 0.302 -0.224
H -0.404 -1.152 0.288 -0.256 -0.164 0.419
H 0.724 1.094 0.656 0.329 0.113 0.522
H 0.545 1.382 -1.067 -0.149 0.150 0.237
H -1.988 1.098 -0.727 -0.060 -0.246 -0.175
H -2.955 1.341 1.613 1.096 -0.263 -0.277
H -0.255 0.048 2.269 1.235 -0.381 -0.121
H -1.756 0.156 3.263 -0.257 -0.185 0.782
H 1.812 -1.464 -1.449 -0.122 0.085 -0.093
H 3.800 -2.124 -0.708 -0.325 0.371 0.982
H 3.620 -2.838 0.875 0.162 -0.845 0.750
H 4.289 -1.213 0.756 -0.018 -0.112 0.086

## CN(C)C[SiH2][SiH3]

Energy above the relaxed shape: 0.395 eV

19
positions, forces
C 1.121 1.686 -1.165 -2.539 0.507 0.889
N 0.411 0.732 -0.226 1.669 0.374 -2.040
C 0.185 1.386 1.003 0.887 0.013 1.366
C -0.804 0.171 -0.824 0.568 1.498 0.823
Si -1.367 -1.255 0.195 -1.554 -1.219 -1.146
Si 0.435 -2.534 0.726 0.429 -0.970 0.934
H 2.059 2.024 -0.743 0.025 0.008 0.179
H 1.289 1.199 -2.099 0.168 -0.364 -0.586
H 0.417 2.595 -1.361 1.191 -1.173 0.262
H 1.156 1.744 1.395 -0.502 -0.170 -0.069
H -0.485 2.231 0.985 -0.533 0.636 -0.364
H -0.224 0.690 1.725 -0.045 -0.183 0.293
H -1.532 0.987 -0.899 -0.456 -0.147 -0.329
H -0.565 -0.198 -1.798 0.078 -0.184 -0.703
H -2.182 -0.901 1.338 -0.152 0.257 0.607
H -2.355 -2.037 -0.702 0.654 0.370 0.531
H 1.191 -1.827 1.806 -0.009 -0.167 -0.313
H 0.022 -3.888 1.332 0.175 0.823 -0.445
H 1.289 -2.804 -0.456 -0.052 0.094 0.111

## CO/C=C/[C@H](Cl)C=O

Energy above the relaxed shape: 1.420 eV

15
positions, forces
C -2.313 -0.086 1.154 -0.013 0.000 0.026
O -2.130 0.622 -0.061 0.076 -0.027 -0.040
C -0.919 0.506 -0.631 -0.084 0.063 -0.017
C 0.129 -0.195 -0.185 0.044 -0.031 0.102
C 1.406 -0.185 -0.940 0.545 0.566 0.046
Cl 1.857 -1.852 -1.469 0.034 0.023 0.027
C 2.556 0.291 -0.078 3.707 6.375 -1.548
O 3.288 1.507 -0.343 -4.567 -7.557 1.638
H -3.330 0.116 1.470 0.002 0.000 -0.001
H -2.177 -1.156 1.001 -0.003 -0.007 -0.006
H -1.612 0.266 1.913 -0.001 0.005 -0.003
H -0.870 1.075 -1.550 0.012 0.005 0.004
H 0.093 -0.780 0.723 0.006 0.003 -0.002
H 1.353 0.432 -1.833 -0.026 -0.017 -0.001
H 2.790 -0.359 0.783 0.266 0.599 -0.226

## CC(=O)[SiH2]OCBr

Energy above the relaxed shape: 0.334 eV

14
positions, forces
C -1.297 1.551 -0.998 -0.599 0.990 -0.718
C -0.667 0.243 -0.786 1.412 -2.743 -2.715
O -0.129 -0.390 -1.770 -1.378 1.764 2.975
Si -0.696 -0.670 0.913 1.037 1.395 0.065
O 0.695 -1.544 1.030 0.094 -0.304 -0.509
C 1.914 -1.246 0.442 -0.277 0.602 3.410
Br 2.453 0.603 1.005 0.083 -0.135 -0.147
H -0.772 2.309 -0.431 0.026 0.138 0.389
H -1.257 1.871 -2.052 -0.013 -0.385 0.334
H -2.350 1.540 -0.672 0.368 0.008 0.034
H -0.757 0.388 2.000 -0.070 -0.607 -0.469
H -1.798 -1.581 0.986 -0.532 -0.473 0.039
H 2.670 -1.869 0.897 0.089 -0.139 -0.231
H 1.930 -1.175 -0.579 -0.241 -0.110 -2.455